## Vibrations (calculated, gas phase, harmonic)

### C1CC(O[C@@H]2CS[C@@H]3CCCS[C@@H]3C2)C1, C12H20OS2

Vibrational wavenumbers, cm⁻¹: 26, 48, 70, 94, 125, 156, 182, 192, 260, 268, 275, 294, 302, 343, 377, 388, 455, 471, 477, 534, 595, 644, 680, 736, 765, 782, 791, 804, 840, 855, 895, 900, 916, 925, 932, 947, 950, 988, 1011, 1020, 1062, 1072, 1078, 1092, 1118, 1138, 1156, 1161, 1178, 1185, 1196, 1209, 1235, 1246, 1250, 1251, 1262, 1268, 1276, 1280, 1287, 1303, 1313, 1320, 1349, 1358, 1371, 1382, 1388, 1394, 1420, 1469, 1478, 1485, 1489, 1492, 1495, 1508, 1518, 2984, 3005, 3040, 3045, 3049, 3052, 3055, 3058, 3062, 3064, 3072, 3076, 3082, 3101, 3106, 3110, 3119, 3122, 3131, 3143
Zero-point energy: 8.327 eV
Entropy at 298.15 K (vibrations below 60 cm^-1 counted as 60): 506.7 J/(mol K)
Rotational constants (GHz): 1.013, 0.241, 0.218

### C1CC(O[C@@H]2CS[C@@H]3CCCS[C@H]3C2)C1, C12H20OS2

Vibrational wavenumbers, cm⁻¹: 28, 38, 60, 96, 103, 147, 160, 199, 250, 254, 308, 316, 324, 330, 360, 370, 439, 463, 481, 504, 585, 633, 700, 747, 762, 786, 795, 806, 839, 863, 884, 910, 918, 929, 930, 950, 956, 989, 1007, 1044, 1063, 1070, 1079, 1090, 1132, 1142, 1153, 1164, 1170, 1185, 1191, 1195, 1225, 1243, 1249, 1251, 1257, 1261, 1271, 1276, 1299, 1303, 1321, 1325, 1353, 1377, 1379, 1384, 1392, 1395, 1425, 1470, 1477, 1485, 1486, 1492, 1494, 1498, 1519, 2990, 3000, 3024, 3027, 3033, 3039, 3040, 3044, 3060, 3066, 3072, 3075, 3076, 3085, 3095, 3107, 3125, 3126, 3132, 3144
Zero-point energy: 8.317 eV
Entropy at 298.15 K (vibrations below 60 cm^-1 counted as 60): 511.0 J/(mol K)
Rotational constants (GHz): 0.878, 0.264, 0.211

### C1CC(O[C@@H]2CS[C@H]3CCCS[C@@H]3C2)C1, C12H20OS2

Vibrational wavenumbers, cm⁻¹: 22, 48, 67, 105, 120, 158, 180, 186, 251, 267, 306, 308, 325, 329, 364, 366, 452, 458, 476, 517, 558, 648, 701, 754, 776, 792, 799, 813, 840, 857, 861, 910, 917, 927, 930, 950, 969, 990, 1012, 1042, 1063, 1073, 1081, 1094, 1131, 1134, 1146, 1158, 1165, 1185, 1194, 1197, 1227, 1245, 1250, 1254, 1261, 1262, 1267, 1276, 1297, 1306, 1317, 1322, 1344, 1372, 1377, 1384, 1389, 1393, 1422, 1468, 1470, 1479, 1485, 1493, 1496, 1498, 1519, 2993, 3002, 3019, 3022, 3032, 3033, 3037, 3040, 3049, 3062, 3073, 3077, 3077, 3085, 3095, 3107, 3122, 3122, 3132, 3144
Zero-point energy: 8.317 eV
Entropy at 298.15 K (vibrations below 60 cm^-1 counted as 60): 506.7 J/(mol K)
Rotational constants (GHz): 1.187, 0.225, 0.194

### CSc1ccc2cccc(NS(=O)(=O)C3CCCCCCC3)c2n1, C18H24N2O2S2

Vibrational wavenumbers, cm⁻¹: 22, 29, 40, 56, 73, 82, 101, 133, 146, 152, 163, 171, 186, 199, 214, 245, 257, 269, 290, 303, 322, 324, 334, 371, 393, 425, 428, 448, 469, 486, 510, 525, 532, 558, 579, 587, 597, 631, 647, 687, 721, 729, 747, 753, 769, 772, 808, 822, 831, 844, 854, 879, 896, 910, 922, 936, 954, 979, 979, 988, 989, 993, 994, 1029, 1070, 1075, 1101, 1108, 1112, 1130, 1142, 1152, 1168, 1170, 1177, 1194, 1212, 1232, 1236, 1266, 1276, 1287, 1293, 1306, 1314, 1333, 1349, 1353, 1354, 1357, 1382, 1384, 1392, 1397, 1398, 1403, 1410, 1419, 1438, 1459, 1465, 1481, 1487, 1489, 1490, 1493, 1499, 1504, 1519, 1524, 1543, 1612, 1641, 1660, 3016, 3019, 3020, 3028, 3031, 3052, 3056, 3057, 3059, 3062, 3068, 3071, 3075, 3092, 3100, 3108, 3155, 3159, 3181, 3184, 3202, 3203, 3228, 3523
Zero-point energy: 10.916 eV
Entropy at 298.15 K (vibrations below 60 cm^-1 counted as 60): 650.6 J/(mol K)
Rotational constants (GHz): 0.258, 0.165, 0.154

### CS(=O)(=O)C/C(=N\O)c1ccc(N)cc1, C9H12N2O3S

Vibrational wavenumbers, cm⁻¹: 30, 34, 77, 102, 150, 165, 211, 227, 233, 262, 308, 321, 338, 353, 388, 397, 414, 426, 451, 478, 496, 527, 583, 600, 615, 652, 713, 740, 776, 814, 830, 843, 856, 911, 961, 965, 980, 983, 995, 1032, 1077, 1095, 1152, 1160, 1194, 1210, 1271, 1316, 1318, 1336, 1357, 1366, 1377, 1416, 1448, 1456, 1461, 1469, 1564, 1621, 1653, 1660, 1675, 3067, 3086, 3155, 3170, 3176, 3180, 3193, 3212, 3217, 3574, 3679, 3843
Zero-point energy: 5.731 eV
Entropy at 298.15 K (vibrations below 60 cm^-1 counted as 60): 501.5 J/(mol K)
Rotational constants (GHz): 1.057, 0.311, 0.257

### CS(=O)(=O)C/C=C\c1cccc(S(C)(=O)=O)c1, C11H14O4S2

Vibrational wavenumbers, cm⁻¹: 31, 44, 54, 64, 85, 123, 128, 179, 216, 220, 229, 241, 270, 301, 309, 324, 341, 389, 396, 423, 456, 473, 486, 500, 534, 547, 592, 657, 685, 703, 732, 771, 781, 795, 828, 888, 917, 950, 975, 980, 982, 985, 987, 996, 1006, 1017, 1039, 1101, 1134, 1174, 1179, 1183, 1186, 1230, 1266, 1274, 1325, 1348, 1357, 1359, 1368, 1370, 1433, 1453, 1460, 1463, 1464, 1469, 1471, 1518, 1618, 1650, 1684, 3050, 3056, 3063, 3128, 3159, 3160, 3162, 3167, 3174, 3180, 3190, 3201, 3212, 3216
Zero-point energy: 6.527 eV
Entropy at 298.15 K (vibrations below 60 cm^-1 counted as 60): 551.7 J/(mol K)
Rotational constants (GHz): 0.564, 0.300, 0.216